## Bond strengths, computed (gas phase, 298.15 K, some bonds left out, machine-learned potential, ±0.03 eV)

### NC(=O)CNC(=O)CS

| bond | radicals formed | bond dissociation enthalpy (eV) |
| --- | --- | --- |
| N-H | [NH]C(=O)CNC(=O)CS + hydrogen atom, [H] | 4.957 |
| N-H | NC(=O)C[N]C(=O)CS + hydrogen atom, [H] | 4.782 |
| C-N | amino radical, [NH2] + O=[C]CNC(=O)CS | 4.389 |
| C-N | [NH]CC(N)=O + O=[C]CS | 4.225 |
| C-N | [CH2]C(N)=O + [NH]C(=O)CS | 4.155 |
| C-H | NC(=O)CNC(=O)[CH]S + hydrogen atom, [H] | 3.922 |
| S-H | NC(=O)CNC(=O)C[S] + hydrogen atom, [H] | 3.776 |
| C-H | NC(=O)[CH]NC(=O)CS + hydrogen atom, [H] | 3.761 |
| C-C | NC(=O)CN[C]=O + [CH2]S | 3.600 |
| C-C | N[C]=O + [CH2]NC(=O)CS | 3.561 |
| C-S | [CH2]C(=O)NCC(N)=O + sulfanyl radical, [SH] | 3.091 |

### C#CC#Cc1nc(C#N)nn1C(N)OC

| bond | radicals formed | bond dissociation enthalpy (eV) |
| --- | --- | --- |
| C-C | [C]#C + [C]#Cc1nc(C#N)nn1C(N)OC | 7.028 |
| C-C | [C]#CC#C + COC(N)n1[c]nc(C#N)n1 | 6.261 |
| C-C | C#CC#Cc1n[c]nn1C(N)OC + [C]#N | 5.839 |
| C-H | [C]#CC#Cc1nc(C#N)nn1C(N)OC + hydrogen atom, [H] | 5.718 |
| N-H | C#CC#Cc1nc(C#N)nn1C([NH])OC + hydrogen atom, [H] | 4.586 |
| C-H | C#CC#Cc1nc(C#N)nn1C(N)O[CH2] + hydrogen atom, [H] | 4.255 |
| C-H | C#CC#Cc1nc(C#N)nn1[C](N)OC + hydrogen atom, [H] | 4.024 |
| C-N | C#CC#CC1=NC(C#N)=N[N]1 + CO[CH]N | 3.973 |
| C-N | C#CC#Cc1nc(C#N)nn1[CH]OC + amino radical, [NH2] | 3.863 |
| C-O | C#CC#Cc1nc(C#N)nn1C(N)[O] + methyl radical, [CH3] | 3.740 |
| C-O | C#CC#Cc1nc(C#N)nn1[CH]N + methoxy radical, C[O] | 3.432 |

### CS(=O)(=O)CC=CC(=O)N=[N+]=[N-]

| bond | radicals formed | bond dissociation enthalpy (eV) |
| --- | --- | --- |
| C-H | CS(=O)(=O)CC=[C]C(=O)N=[N+]=[N-] + hydrogen atom, [H] | 4.856 |
| C-H | CS(=O)(=O)C[C]=CC(=O)N=[N+]=[N-] + hydrogen atom, [H] | 4.761 |
| C-C | [CH2]S(C)(=O)=O + [CH]=CC(=O)N=[N+]=[N-] | 4.563 |
| C-H | [CH2]S(=O)(=O)CC=CC(=O)N=[N+]=[N-] + hydrogen atom, [H] | 4.528 |
| C-C | [CH]=CCS(C)(=O)=O + [N-]=[N+]=N[C]=O | 4.428 |
| C-H | CS(=O)(=O)[CH]C=CC(=O)N=[N+]=[N-] + hydrogen atom, [H] | 3.767 |
| C-N | CS(=O)(=O)CC=C[C]=O + [N]=[N+]=[N-] | 3.419 |
| C-S | methyl radical, [CH3] + [N-]=[N+]=NC(=O)C=CC[S](=O)=O | 3.187 |
| C-S | C[S](=O)=O + [CH2]C=CC(=O)N=[N+]=[N-] | 2.356 |

### C=CC1=CCCC1

| bond | radicals formed | bond dissociation enthalpy (eV) |
| --- | --- | --- |
| C-C | vinyl radical, [CH]=C + [C]1=CCCC1 | 5.212 |
| C-H | C=CC1=[C]CCC1 + hydrogen atom, [H] | 4.948 |
| C-H | [CH]=CC1=CCCC1 + hydrogen atom, [H] | 4.836 |
| C-H | C=[C]C1=CCCC1 + hydrogen atom, [H] | 4.411 |
| C-H | C=CC1=CC[CH]C1 + hydrogen atom, [H] | 4.194 |
| C-H | C=CC1=CCC[CH]1 + hydrogen atom, [H] | 3.782 |
| C-H | C=CC1=C[CH]CC1 + hydrogen atom, [H] | 3.413 |

### C=CC=C(O)C(=O)c1ccc(C(F)(F)F)cc1

| bond | radicals formed | bond dissociation enthalpy (eV) |
| --- | --- | --- |
| C-C | vinyl radical, [CH]=C + [CH]=C(O)C(=O)c1ccc(C(F)(F)F)cc1 | 5.211 |
| C-F | C=CC=C(O)C(=O)c1ccc([C](F)F)cc1 + fluorine atom, [F] | 5.085 |
| C-H | C=CC=C(O)C(=O)c1c[c]c(C(F)(F)F)cc1 + hydrogen atom, [H] | 4.963 |
| C-H | C=CC=C(O)C(=O)c1[c]cc(C(F)(F)F)cc1 + hydrogen atom, [H] | 4.878 |
| C-H | [CH]=CC=C(O)C(=O)c1ccc(C(F)(F)F)cc1 + hydrogen atom, [H] | 4.852 |
| C-O | C=CC=[C]C(=O)c1ccc(C(F)(F)F)cc1 + hydroxyl radical, [OH] | 4.848 |
| C-C | C=CC=C(O)C(=O)c1cc[c]cc1 + F[C](F)F | 4.756 |
| C-H | C=C[C]=C(O)C(=O)c1ccc(C(F)(F)F)cc1 + hydrogen atom, [H] | 4.607 |
| C-C | C=CC=[C]O + O=[C]c1ccc(C(F)(F)F)cc1 | 4.366 |
| C-C | C=CC=C(O)[C]=O + FC(F)(F)c1cc[c]cc1 | 4.322 |
| C-H | C=[C]C=C(O)C(=O)c1ccc(C(F)(F)F)cc1 + hydrogen atom, [H] | 4.112 |
| O-H | C=CC=C([O])C(=O)c1ccc(C(F)(F)F)cc1 + hydrogen atom, [H] | 3.590 |

### COC(=O)OB(O)C(OC)C(=O)n1nnc(N)n1

| bond | radicals formed | bond dissociation enthalpy (eV) |
| --- | --- | --- |
| B-O | COC([O])=O + COC([B]O)C(=O)n1nnc(N)n1 | 6.118 |
| O-H | COC(=O)OB([O])C(OC)C(=O)n1nnc(N)n1 + hydrogen atom, [H] | 5.144 |
| C-N | COC(=O)OB(O)C(OC)C(=O)n1n[c]nn1 + amino radical, [NH2] | 5.091 |
| C-O | CO[C]=O + COC(B([O])O)C(=O)n1nnc(N)n1 | 4.695 |
| C-O | methoxy radical, C[O] + COC(B(O)O[C]=O)C(=O)n1nnc(N)n1 | 4.595 |
| C-H | [CH2]OC(=O)OB(O)C(OC)C(=O)n1nnc(N)n1 + hydrogen atom, [H] | 4.360 |
| N-H | COC(=O)OB(O)C(OC)C(=O)n1nnc([NH])n1 + hydrogen atom, [H] | 4.280 |
| C-H | [CH2]OC(B(O)OC(=O)OC)C(=O)n1nnc(N)n1 + hydrogen atom, [H] | 4.244 |
| C-B | COC(=O)O[B]O + CO[CH]C(=O)n1nnc(N)n1 | 3.941 |
| C-O | methyl radical, [CH3] + COC(B(O)OC([O])=O)C(=O)n1nnc(N)n1 | 3.936 |
| C-H | CO[C](B(O)OC(=O)OC)C(=O)n1nnc(N)n1 + hydrogen atom, [H] | 3.589 |
| C-O | COC(=O)OB(O)C([O])C(=O)n1nnc(N)n1 + methyl radical, [CH3] | 3.547 |
| C-N | COC(=O)OB(O)C([C]=O)OC + NC1=N[N]N=N1 | 3.488 |
| C-C | CO[CH]B(O)OC(=O)OC + Nc1nnn([C]=O)n1 | 3.326 |
| C-O | COC(=O)OB(O)[CH]C(=O)n1nnc(N)n1 + methoxy radical, C[O] | 3.241 |

### CC(=O)OCC(=O)N=Cc1ccncc1

| bond | radicals formed | bond dissociation enthalpy (eV) |
| --- | --- | --- |
| C-H | CC(=O)OCC(=O)N=Cc1[c]cncc1 + hydrogen atom, [H] | 4.940 |
| C-H | CC(=O)OCC(=O)N=Cc1c[c]ncc1 + hydrogen atom, [H] | 4.679 |
| C-C | [CH]=NC(=O)COC(C)=O + [c]1ccncc1 | 4.658 |
| C-O | acetyl radical, C[C]=O + [O]CC(=O)N=Cc1ccncc1 | 4.420 |
| C-H | CC(=O)OCC(=O)N=[C]c1ccncc1 + hydrogen atom, [H] | 4.381 |
| C-H | [CH2]C(=O)OCC(=O)N=Cc1ccncc1 + hydrogen atom, [H] | 4.289 |
| C-C | methyl radical, [CH3] + O=[C]OCC(=O)N=Cc1ccncc1 | 4.188 |
| C-H | CC(=O)O[CH]C(=O)N=Cc1ccncc1 + hydrogen atom, [H] | 3.936 |
| C-O | CC([O])=O + [CH2]C(=O)N=Cc1ccncc1 | 3.567 |
| C-N | CC(=O)OC[C]=O + [N]=Cc1ccncc1 | 3.452 |
| C-C | [CH2]OC(C)=O + O=[C]N=Cc1ccncc1 | 2.760 |

### CC#Cc1ccc(NC(C)=O)cc1

| bond | radicals formed | bond dissociation enthalpy (eV) |
| --- | --- | --- |
| C-C | [C]#CC + CC(=O)Nc1cc[c]cc1 | 6.085 |
| C-C | methyl radical, [CH3] + [C]#Cc1ccc(NC(C)=O)cc1 | 5.265 |
| C-H | CC#Cc1[c]cc(NC(C)=O)cc1 + hydrogen atom, [H] | 4.928 |
| C-H | CC#Cc1c[c]c(NC(C)=O)cc1 + hydrogen atom, [H] | 4.897 |
| C-N | CC#Cc1cc[c]cc1 + CC([NH])=O | 4.767 |
| C-H | [CH2]C(=O)Nc1ccc(C#CC)cc1 + hydrogen atom, [H] | 4.242 |
| N-H | CC#Cc1ccc([N]C(C)=O)cc1 + hydrogen atom, [H] | 4.099 |
| C-H | [CH2]C#Cc1ccc(NC(C)=O)cc1 + hydrogen atom, [H] | 3.814 |
| C-C | CC#Cc1ccc(N[C]=O)cc1 + methyl radical, [CH3] | 3.810 |
| C-N | CC#Cc1ccc([NH])cc1 + acetyl radical, C[C]=O | 3.525 |